# Computed bond strengths (gas phase, 298.15 K, some bonds left out, ±0.5 kcal/mol)

## CC#CC1C=COC=C1

| bond | radicals formed | bond dissociation enthalpy (kcal/mol) |
| --- | --- | --- |
| C-H | CC#C[C]1C=COC=C1 + [H] | 66.2 |
| C-H | [CH2]C#CC1C=COC=C1 + [H] | 90.9 |
| C-C | [C]#CC + [CH]1C=COC=C1 | 96.5 |
| C-H | CC#CC1C=[C]OC=C1 + [H] | 113.6 |
| C-H | CC#CC1[C]=COC=C1 + [H] | 114.2 |
| C-C | [CH3] + [C]#CC1C=COC=C1 | 125.1 |

## CC(=O)C1C=COC=C1

| bond | radicals formed | bond dissociation enthalpy (kcal/mol) |
| --- | --- | --- |
| C-C | C[C]=O + [CH]1C=COC=C1 | 57.0 |
| C-H | CC(=O)[C]1C=COC=C1 + [H] | 65.8 |
| C-C | [CH3] + O=[C]C1C=COC=C1 | 84.3 |
| C-H | [CH2]C(=O)C1C=COC=C1 + [H] | 95.8 |
| C-H | CC(=O)C1[C]=COC=C1 + [H] | 113.3 |
| C-H | CC(=O)C1C=[C]OC=C1 + [H] | 113.5 |

## CC1C=COC=C1

| bond | radicals formed | bond dissociation enthalpy (kcal/mol) |
| --- | --- | --- |
| C-C | [CH3] + [CH]1C=COC=C1 | 64.2 |
| C-H | C[C]1C=COC=C1 + [H] | 74.2 |
| C-H | [CH2]C1C=COC=C1 + [H] | 102.2 |
| C-H | CC1[C]=COC=C1 + [H] | 113.1 |
| C-H | CC1C=[C]OC=C1 + [H] | 113.5 |

## CCC1C=COC=C1

| bond | radicals formed | bond dissociation enthalpy (kcal/mol) |
| --- | --- | --- |
| C-C | [CH2]C + [CH]1C=COC=C1 | 63.4 |
| C-H | CC[C]1C=COC=C1 + [H] | 74.3 |
| C-C | [CH3] + [CH2]C1C=COC=C1 | 90.4 |
| C-H | C[CH]C1C=COC=C1 + [H] | 99.1 |
| C-H | [CH2]CC1C=COC=C1 + [H] | 101.4 |
| C-H | CCC1[C]=COC=C1 + [H] | 112.9 |
| C-H | CCC1C=[C]OC=C1 + [H] | 113.4 |

## CN(C)C1C=COC=C1

| bond | radicals formed | bond dissociation enthalpy (kcal/mol) |
| --- | --- | --- |
| C-N | C[N]C + [CH]1C=COC=C1 | 55.1 |
| C-H | CN(C)[C]1C=COC=C1 + [H] | 75.5 |
| C-H | [CH2]N(C)C1C=COC=C1 + [H] | 91.3 |
| C-H | CN(C)C1[C]=COC=C1 + [H] | 112.4 |
| C-H | CN(C)C1C=[C]OC=C1 + [H] | 112.5 |

## COC1C=COC=C1

| bond | radicals formed | bond dissociation enthalpy (kcal/mol) |
| --- | --- | --- |
| C-O | C[O] + [CH]1C=COC=C1 | 62.6 |
| C-H | CO[C]1C=COC=C1 + [H] | 76.9 |
| C-O | [CH3] + [O]C1C=COC=C1 | 84.9 |
| C-H | [CH2]OC1C=COC=C1 + [H] | 96.1 |
| C-H | COC1C=[C]OC=C1 + [H] | 113.2 |
| C-H | COC1[C]=COC=C1 + [H] | 113.8 |

## COCC1C=COC=C1

| bond | radicals formed | bond dissociation enthalpy (kcal/mol) |
| --- | --- | --- |
| C-C | [CH2]OC + [CH]1C=COC=C1 | 61.4 |
| C-H | COC[C]1C=COC=C1 + [H] | 74.6 |
| C-O | [CH3] + [O]CC1C=COC=C1 | 83.7 |
| C-O | C[O] + [CH2]C1C=COC=C1 | 86.8 |
| C-H | CO[CH]C1C=COC=C1 + [H] | 95.3 |
| C-H | [CH2]OCC1C=COC=C1 + [H] | 96.4 |
| C-H | COCC1[C]=COC=C1 + [H] | 113.2 |
| C-H | COCC1C=[C]OC=C1 + [H] | 113.4 |

## CS(=O)C1C=COC=C1

| bond | radicals formed | bond dissociation enthalpy (kcal/mol) |
| --- | --- | --- |
| C-S | C[S]=O + [CH]1C=COC=C1 | 30.7 |
| C-S | [CH3] + O=[S]C1C=COC=C1 | 55.7 |
| C-H | CS(=O)[C]1C=COC=C1 + [H] | 76.6 |
| C-H | [CH2]S(=O)C1C=COC=C1 + [H] | 101.2 |
| C-H | CS(=O)C1C=[C]OC=C1 + [H] | 113.9 |
| C-H | CS(=O)C1[C]=COC=C1 + [H] | 114.4 |